Calculated electron affinities of radicals (gas phase, 298.15 K, ±2 kJ/mol)

radical	anion	electron affinity (kJ/mol)
[O]C(=O)CC(CF)=NO	O=C([O-])CC(CF)=NO	368
O=C(O)[CH]C(CF)=NO	O=C(O)[CH-]C(CF)=NO	243